## Enthalpies of isomers (calculated, gas phase, 298.15 K)

### C12H17NOS (±0.011 eV)

| isomer | ΔH relative to the lowest isomer listed (eV) |
| --- | --- |
| C=C[C@@H](OC/C=C/N(C)C)c1cccs1 | 0.000 |
| C=C[C@@H](OC/C=C\N(C)C)c1cccs1 | 0.140 |

### C16H33BN2O4Si (±0.015 eV)

| isomer | ΔH relative to the lowest isomer listed (eV) |
| --- | --- |
| C[Si](C)(C)[C@@H]1CC[C@@](CCO)(C(=O)N[C@@H]2CC[C@H](B(O)O)C2)[C@@H]1N | 0.000 |
| C[Si](C)(C)[C@@H]1CC[C@@](CCO)(C(=O)N[C@H]2CC[C@@H](B(O)O)C2)[C@H]1N | 0.023 |
| C[Si](C)(C)[C@@H]1CC[C@@](CCO)(C(=O)N[C@H]2CC[C@H](B(O)O)C2)[C@@H]1N | 0.028 |
| C[Si](C)(C)[C@@H]1CC[C@@](CCO)(C(=O)N[C@@H]2CC[C@H](B(O)O)C2)[C@H]1N | 0.087 |

### C7H16N5OP (±0.01 eV)

| isomer | ΔH relative to the lowest isomer listed (eV) |
| --- | --- |
| C[C@@H](CN)[C@@H](CO)[P@](C)n1ncnn1 | 0.000 |
| C[C@@H](CN)[C@H](CO)[P@@](C)n1ncnn1 | 0.010 |
| C[C@@H](CN)[C@@H](CO)[P@@](C)n1ncnn1 | 0.041 |
| C[C@@H](CN)[C@H](CO)[P@](C)n1ncnn1 | 0.045 |

### C7H9N3 (±0.009 eV)

| isomer | ΔH relative to the lowest isomer listed (eV) |
| --- | --- |
| C1C[C@@H]2c3nn[nH]c3C[C@H]12 | 0.000 |
| C1C[C@@H]2c3nn[nH]c3C[C@@H]12 | 1.147 |

### C9H5N (±0.02 eV)

| isomer | ΔH relative to the lowest isomer listed (eV) |
| --- | --- |
| (4-cyanophenyl)acetylene, C#Cc1ccc(C#N)cc1 | 0.000 |
| C#Cc1cccnc1C#C | 1.743 |

### C9H12 (±0.018 eV)

| isomer | ΔH relative to the lowest isomer listed (eV) |
| --- | --- |
| C=CC1=C[C@@H]2CC[C@H]1C2 | 0.000 |
| CC#C[C@@H]1[C@H]2CCC[C@@H]12 | 1.115 |
| C#CC[C@@H]1[C@H]2CCC[C@@H]12 | 1.318 |
| C=C[C@@H]1CC[C@H]1C#CC | 1.726 |
| C#C[C@@H]1CC[C@H]1CC=C | 1.888 |

### C6H12O3S (±0.009 eV)

| isomer | ΔH relative to the lowest isomer listed (eV) |
| --- | --- |
| COC[C@@H](CC=O)[S@](C)=O | 0.000 |
| COC[C@@H](CC=O)[S@@](C)=O | 0.000 |

### C14H15NO2 (±0.012 eV)

| isomer | ΔH relative to the lowest isomer listed (eV) |
| --- | --- |
| O=C1NC(=O)[C@@H](C2CC2)[C@@H]1Cc1ccccc1 | 0.000 |
| O=C1NC(=O)[C@@H](C2CC2)[C@H]1Cc1ccccc1 | 0.117 |